# Proton affinities (calculated, gas phase, 298.15 K, from a machine-learned potential, ±2 kJ/mol)

## C[Si](C)(C)C1=NCCO1

ion formed: atom, proton affinity (kJ/mol)
- C[Si](C)(C)C1=[NH+]CCO1: N, 971.7

## Cc1ccc(C2=NCCO2)cc1

- Cc1ccc(C2=[NH+]CCO2)cc1: N, 966.6